# Conformers of CCOc1cnon1, calculated (isolated molecules, atoms numbered as in the SMILES, hydrogens last, from a machine-learned potential, ±0.004 eV)

conformer: shape, energy above the lowest (eV)
1: C1-C2-O3-C4 179°; C2-O3-C4-C5 -180°, 0.000
2: C1-C2-O3-C4 79°; C2-O3-C4-C5 -179°, 0.023
3: C1-C2-O3-C4 -179°; C2-O3-C4-C5 -1°, 0.166
4: C1-C2-O3-C4 -77°; C2-O3-C4-C5 -5°, 0.197